# Effects of one substituent, calculated (gas phase, 298.15 K, ±0.02 eV)

## Bond dissociation enthalpy

{"substituent": "isopropyl", "molecule": "CC(C)CC(N)CN", "product": "CC(C)CC([NH])CN + [H]", "bond_dissociation_enthalpy_ev": 4.321}
{"substituent": "hydroxymethyl", "molecule": "NCC(N)CCO", "product": "[NH]C(CN)CCO + [H]", "bond_dissociation_enthalpy_ev": 4.323}
{"substituent": "methyl", "molecule": "CCC(N)CN", "product": "CCC([NH])CN + [H]", "bond_dissociation_enthalpy_ev": 4.325}
{"substituent": "benzyl", "molecule": "NCC(N)CCc1ccccc1", "product": "[NH]C(CN)CCc1ccccc1 + [H]", "bond_dissociation_enthalpy_ev": 4.361}
{"substituent": "tert-butyl", "molecule": "CC(C)(C)CC(N)CN", "product": "CC(C)(C)CC([NH])CN + [H]", "bond_dissociation_enthalpy_ev": 4.363}
{"substituent": "mercapto", "molecule": "NCC(N)CS", "product": "[NH]C(CN)CS + [H]", "bond_dissociation_enthalpy_ev": 4.366}
{"substituent": "ethynyl", "molecule": "C#CCC(N)CN", "product": "C#CCC([NH])CN + [H]", "bond_dissociation_enthalpy_ev": 4.367}
{"substituent": "methoxycarbonyl", "molecule": "COC(=O)CC(N)CN", "product": "COC(=O)CC([NH])CN + [H]", "bond_dissociation_enthalpy_ev": 4.371}
{"substituent": "acetyl", "molecule": "CC(=O)CC(N)CN", "product": "CC(=O)CC([NH])CN + [H]", "bond_dissociation_enthalpy_ev": 4.377}
{"substituent": "acetamido", "molecule": "CC(=O)NCC(N)CN", "product": "CC(=O)NCC([NH])CN + [H]", "bond_dissociation_enthalpy_ev": 4.387}
{"substituent": "trifluoromethyl", "molecule": "NCC(N)CC(F)(F)F", "product": "[NH]C(CN)CC(F)(F)F + [H]", "bond_dissociation_enthalpy_ev": 4.389}
{"substituent": "formyl", "molecule": "NCC(N)CC=O", "product": "[NH]C(CN)CC=O + [H]", "bond_dissociation_enthalpy_ev": 4.412}

{"substituent": "carbamoyl", "molecule": "CC(=O)Nc1ccc2c(C(N)=O)c[nH]c2c1", "product": "CC(=O)Nc1c[c]c2c(C(N)=O)c[nH]c2c1 + [H]", "bond_dissociation_enthalpy_ev": 4.840}
{"substituent": "vinyl", "molecule": "C=Cc1c[nH]c2cc(NC(C)=O)ccc12", "product": "C=Cc1c[nH]c2cc(NC(C)=O)c[c]c12 + [H]", "bond_dissociation_enthalpy_ev": 4.852}
{"substituent": "cyclopropyl", "molecule": "CC(=O)Nc1ccc2c(C3CC3)c[nH]c2c1", "product": "CC(=O)Nc1c[c]c2c(C3CC3)c[nH]c2c1 + [H]", "bond_dissociation_enthalpy_ev": 4.889}
{"substituent": "hydroxy", "molecule": "CC(=O)Nc1ccc2c(O)c[nH]c2c1", "product": "CC(=O)Nc1c[c]c2c(O)c[nH]c2c1 + [H]", "bond_dissociation_enthalpy_ev": 4.894}
{"substituent": "ethyl", "molecule": "CCc1c[nH]c2cc(NC(C)=O)ccc12", "product": "CCc1c[nH]c2cc(NC(C)=O)c[c]c12 + [H]", "bond_dissociation_enthalpy_ev": 4.895}
{"substituent": "amino", "molecule": "CC(=O)Nc1ccc2c(N)c[nH]c2c1", "product": "CC(=O)Nc1c[c]c2c(N)c[nH]c2c1 + [H]", "bond_dissociation_enthalpy_ev": 4.903}
{"substituent": "hydroxymethyl", "molecule": "CC(=O)Nc1ccc2c(CO)c[nH]c2c1", "product": "CC(=O)Nc1c[c]c2c(CO)c[nH]c2c1 + [H]", "bond_dissociation_enthalpy_ev": 4.938}
{"substituent": "methoxy", "molecule": "COc1c[nH]c2cc(NC(C)=O)ccc12", "product": "COc1c[nH]c2cc(NC(C)=O)c[c]c12 + [H]", "bond_dissociation_enthalpy_ev": 4.945}
{"substituent": "ethynyl", "molecule": "C#Cc1c[nH]c2cc(NC(C)=O)ccc12", "product": "C#Cc1c[nH]c2cc(NC(C)=O)c[c]c12 + [H]", "bond_dissociation_enthalpy_ev": 4.951}
{"substituent": "methoxycarbonyl", "molecule": "COC(=O)c1c[nH]c2cc(NC(C)=O)ccc12", "product": "COC(=O)c1c[nH]c2cc(NC(C)=O)c[c]c12 + [H]", "bond_dissociation_enthalpy_ev": 4.972}
{"substituent": "methylsulfonyl", "molecule": "CC(=O)Nc1ccc2c(S(C)(=O)=O)c[nH]c2c1", "product": "CC(=O)Nc1c[c]c2c(S(C)(=O)=O)c[nH]c2c1 + [H]", "bond_dissociation_enthalpy_ev": 4.975}
{"substituent": "nitro", "molecule": "CC(=O)Nc1ccc2c([N+](=O)[O-])c[nH]c2c1", "product": "CC(=O)Nc1c[c]c2c([N+](=O)[O-])c[nH]c2c1 + [H]", "bond_dissociation_enthalpy_ev": 5.000}

## Proton affinity

{"substituent": "trifluoromethyl", "molecule": "COC(=O)c1cccc(OCC(F)(F)F)c1", "product": "COC(=O)c1cccc([OH+]CC(F)(F)F)c1", "proton_affinity_ev": 7.682}
{"substituent": "chloro", "molecule": "COC(=O)c1cccc(OCCl)c1", "product": "COC(=O)c1cccc([OH+]CCl)c1", "proton_affinity_ev": 7.766}
{"substituent": "bromo", "molecule": "COC(=O)c1cccc(OCBr)c1", "product": "COC(=O)c1cccc([OH+]CBr)c1", "proton_affinity_ev": 7.772}
{"substituent": "H", "molecule": "COC(=O)c1cccc(OC)c1", "product": "COC(=O)c1cccc([OH+]C)c1", "proton_affinity_ev": 8.069}
{"substituent": "mercapto", "molecule": "COC(=O)c1cccc(OCS)c1", "product": "COC(=O)c1cccc([OH+]CS)c1", "proton_affinity_ev": 8.142}
{"substituent": "carboxy", "molecule": "COC(=O)c1cccc(OCC(=O)O)c1", "product": "COC(=O)c1cccc([OH+]CC(=O)O)c1", "proton_affinity_ev": 8.281}
{"substituent": "vinyl", "molecule": "C=CCOc1cccc(C(=O)OC)c1", "product": "C=CC[OH+]c1cccc(C(=O)OC)c1", "proton_affinity_ev": 8.320}
{"substituent": "isopropyl", "molecule": "COC(=O)c1cccc(OCC(C)C)c1", "product": "COC(=O)c1cccc([OH+]CC(C)C)c1", "proton_affinity_ev": 8.338}
{"substituent": "tert-butyl", "molecule": "COC(=O)c1cccc(OCC(C)(C)C)c1", "product": "COC(=O)c1cccc([OH+]CC(C)(C)C)c1", "proton_affinity_ev": 8.380}
{"substituent": "phenyl", "molecule": "COC(=O)c1cccc(OCc2ccccc2)c1", "product": "COC(=O)c1cccc([OH+]Cc2ccccc2)c1", "proton_affinity_ev": 8.431}
{"substituent": "methoxycarbonyl", "molecule": "COC(=O)COc1cccc(C(=O)OC)c1", "product": "COC(=O)C[OH+]c1cccc(C(=O)OC)c1", "proton_affinity_ev": 8.486}
{"substituent": "acetyl", "molecule": "COC(=O)c1cccc(OCC(C)=O)c1", "product": "COC(=O)c1cccc([OH+]CC(C)=O)c1", "proton_affinity_ev": 8.523}